## Calculated bond dissociation enthalpy by substituent (isolated molecules, 298.15 K, ±0.6 kcal/mol)

substituent	molecule	product	bond dissociation enthalpy (kcal/mol)
H	CC(C#N)C(=O)O	C[C](C#N)C(=O)O + [H]	86.4
dihydroxyboryl	N#CC(CB(O)O)C(=O)O	N#C[C](CB(O)O)C(=O)O + [H]	86.5
4-methoxyphenyl	COc1ccc(CC(C#N)C(=O)O)cc1	COc1ccc(C[C](C#N)C(=O)O)cc1 + [H]	86.6
4-cyanophenyl	N#Cc1ccc(CC(C#N)C(=O)O)cc1	N#C[C](Cc1ccc(C#N)cc1)C(=O)O + [H]	86.8
2-hydroxyethyl	N#CC(CCCO)C(=O)O	N#C[C](CCCO)C(=O)O + [H]	87.7
cyanomethyl	N#CCCC(C#N)C(=O)O	N#CCC[C](C#N)C(=O)O + [H]	88.3
acetamido	CC(=O)NCC(C#N)C(=O)O	CC(=O)NC[C](C#N)C(=O)O + [H]	89.9

substituent	molecule	product	bond dissociation enthalpy (kcal/mol)
carbamoyl	NC(=O)c1cccc(C(=O)NC[N+](=O)[O-])c1	NC(=O)c1cc[c]c(C(=O)NC[N+](=O)[O-])c1 + [H]	111.3
tert-butyl	CC(C)(C)c1cccc(C(=O)NC[N+](=O)[O-])c1	CC(C)(C)c1cc[c]c(C(=O)NC[N+](=O)[O-])c1 + [H]	111.4
vinyl	C=Cc1cccc(C(=O)NC[N+](=O)[O-])c1	C=Cc1cc[c]c(C(=O)NC[N+](=O)[O-])c1 + [H]	111.5
acetyl	CC(=O)c1cccc(C(=O)NC[N+](=O)[O-])c1	CC(=O)c1cc[c]c(C(=O)NC[N+](=O)[O-])c1 + [H]	111.6
ethynyl	C#Cc1cccc(C(=O)NC[N+](=O)[O-])c1	C#Cc1cc[c]c(C(=O)NC[N+](=O)[O-])c1 + [H]	111.8
mercapto	O=C(NC[N+](=O)[O-])c1cccc(S)c1	O=C(NC[N+](=O)[O-])c1[c]ccc(S)c1 + [H]	111.8
trifluoromethyl	O=C(NC[N+](=O)[O-])c1cccc(C(F)(F)F)c1	O=C(NC[N+](=O)[O-])c1[c]ccc(C(F)(F)F)c1 + [H]	111.9
methoxycarbonyl	COC(=O)c1cccc(C(=O)NC[N+](=O)[O-])c1	COC(=O)c1cc[c]c(C(=O)NC[N+](=O)[O-])c1 + [H]	112.0
bromo	O=C(NC[N+](=O)[O-])c1cccc(Br)c1	O=C(NC[N+](=O)[O-])c1[c]ccc(Br)c1 + [H]	112.0
chloro	O=C(NC[N+](=O)[O-])c1cccc(Cl)c1	O=C(NC[N+](=O)[O-])c1[c]ccc(Cl)c1 + [H]	112.0
carboxy	O=C(O)c1cccc(C(=O)NC[N+](=O)[O-])c1	O=C(NC[N+](=O)[O-])c1[c]ccc(C(=O)O)c1 + [H]	112.1
nitro	O=C(NC[N+](=O)[O-])c1cccc([N+](=O)[O-])c1	O=C(NC[N+](=O)[O-])c1[c]ccc([N+](=O)[O-])c1 + [H]	112.7